Molecules relaxed and distorted, computed positions (bohr). Atoms in the order of the SMILES, hydrogens last

## O=CCCC(=O)F

Relaxed:
{"atoms": ["O", "C", "C", "C", "C", "O", "F", "H", "H", "H", "H", "H"],
 "positions": [[2.018, -1.457, 3.038], [1.46, -2.556, 1.121], [-0.49, -1.606, -0.723], [-1.441, 1.004, -0.037], [0.551, 2.97, -0.447], [2.516, 2.76, -1.489], [-0.182, 5.217, 0.502], [2.358, -4.371, 0.633], [-2.038, -2.97, -0.742], [0.343, -1.631, -2.608], [-2.026, 1.102, 1.933], [-3.067, 1.538, -1.182]]}

0.0127 hartree higher:
{"atoms": ["O", "C", "C", "C", "C", "O", "F", "H", "H", "H", "H", "H"],
 "positions": [[1.99, -1.492, 3.062], [1.441, -2.585, 1.17], [-0.585, -1.605, -0.696], [-1.441, 0.965, -0.074], [0.562, 2.837, -0.476], [2.576, 2.732, -1.44], [-0.202, 5.234, 0.567], [2.366, -4.426, 0.681], [-2.002, -2.945, -0.719], [0.342, -1.602, -2.621], [-2.059, 1.084, 1.845], [-2.999, 1.551, -1.124]]}

## COC[C@@](O)(C#N)c1ccco1

Relaxed:
{"atoms": ["C", "O", "C", "C", "O", "C", "N", "C", "C", "C", "C", "O", "H", "H", "H", "H", "H", "H", "H", "H", "H"],
 "positions": [[-3.496, 5.524, -0.629], [-3.169, 2.934, -1.195], [-0.907, 1.969, -0.192], [-0.876, -0.848, -0.832], [-3.145, -1.977, -0.012], [-0.588, -1.149, -3.609], [-0.36, -1.379, -5.769], [1.3, -2.142, 0.413], [3.184, -3.634, -0.468], [4.661, -4.317, 1.692], [3.553, -3.178, 3.697], [1.496, -1.828, 2.955], [-1.966, 6.649, -1.438], [-5.279, 6.104, -1.456], [-3.55, 5.829, 1.414], [0.744, 2.905, -1.015], [-0.863, 2.169, 1.864], [-4.473, -0.801, -0.436], [3.467, -4.183, -2.405], [6.314, -5.499, 1.738], [3.962, -3.138, 5.683]]}

0.2470 hartree higher:
{"atoms": ["C", "O", "C", "C", "O", "C", "N", "C", "C", "C", "C", "O", "H", "H", "H", "H", "H", "H", "H", "H", "H"],
 "positions": [[-3.755, 5.513, -0.858], [-3.167, 3.058, -1.184], [-0.822, 2.103, -0.351], [-1.031, -0.986, -0.989], [-2.991, -1.951, -0.089], [-0.78, -1.204, -3.621], [-0.284, -1.403, -5.46], [1.235, -2.052, 0.363], [3.191, -3.843, -0.322], [4.687, -4.212, 1.702], [3.394, -3.179, 3.882], [1.493, -1.87, 2.808], [-2.142, 6.743, -1.628], [-5.265, 5.985, -1.275], [-3.536, 5.782, 1.456], [0.533, 3.02, -1.021], [-0.941, 2.329, 1.724], [-4.473, -0.985, -0.376], [3.243, -4.179, -2.492], [6.519, -5.706, 1.711], [4.143, -3.116, 5.874]]}